Bond dissociation enthalpy by substituent, computed (gas phase, 298.15 K, ±0.5 kcal/mol)

substituent: molecule | product | bond dissociation enthalpy (kcal/mol)
H: CC([SiH3])CO | CC([SiH3])C[O] + [H] | 104.8
propynyl: CC#CCC([SiH3])CO | CC#CCC([SiH3])C[O] + [H] | 104.9
4-(trifluoromethyl)phenyl: OCC([SiH3])Cc1ccc(C(F)(F)F)cc1 | [O]CC([SiH3])Cc1ccc(C(F)(F)F)cc1 + [H] | 105.4
bromo: OCC([SiH3])CBr | [O]CC([SiH3])CBr + [H] | 105.5
aminomethyl: NCCC([SiH3])CO | NCCC([SiH3])C[O] + [H] | 105.8
methoxy: COCC([SiH3])CO | COCC([SiH3])C[O] + [H] | 105.9
hydroxy: OCC([SiH3])CO | [O]CC([SiH3])CO + [H] | 106.1
methylsulfonyl: CS(=O)(=O)CC([SiH3])CO | CS(=O)(=O)CC([SiH3])C[O] + [H] | 106.6
2-oxopropyl: CC(=O)CCC([SiH3])CO | CC(=O)CCC([SiH3])C[O] + [H] | 106.9

2-furyl: NC(O)([SiH3])Cc1ccco1 | N[C](O)[SiH3] + [CH2]c1ccco1 | 65.5
4-aminophenyl: Nc1ccc(CC(N)(O)[SiH3])cc1 | [CH2]c1ccc(N)cc1 + N[C](O)[SiH3] | 67.9
4-chlorophenyl: NC(O)([SiH3])Cc1ccc(Cl)cc1 | N[C](O)[SiH3] + [CH2]c1ccc(Cl)cc1 | 67.9
4-methylphenyl: Cc1ccc(CC(N)(O)[SiH3])cc1 | [CH2]c1ccc(C)cc1 + N[C](O)[SiH3] | 68.1
hydroxy: NC(O)([SiH3])CO | N[C](O)[SiH3] + [CH2]O | 77.6
methoxy: COCC(N)(O)[SiH3] | [CH2]OC + N[C](O)[SiH3] | 77.9
phenoxy: NC(O)([SiH3])COc1ccccc1 | N[C](O)[SiH3] + [CH2]Oc1ccccc1 | 78.8
H: CC(N)(O)[SiH3] | [CH3] + N[C](O)[SiH3] | 79.2
acetoxy: CC(=O)OCC(N)(O)[SiH3] | [CH2]OC(C)=O + N[C](O)[SiH3] | 79.6

bromo: CC(C)(Br)CC(=O)O | [CH2]C(C)(Br)CC(=O)O + [H] | 100.1
methylthio: CSC(C)(C)CC(=O)O | [CH2]C(C)(CC(=O)O)SC + [H] | 101.3
acetyl: CC(=O)C(C)(C)CC(=O)O | [CH2]C(C)(CC(=O)O)C(C)=O + [H] | 101.5
tert-butyl: CC(C)(C)C(C)(C)CC(=O)O | [CH2]C(C)(CC(=O)O)C(C)(C)C + [H] | 101.5
formyl: CC(C)(C=O)CC(=O)O | [CH2]C(C)(C=O)CC(=O)O + [H] | 101.5
isopropyl: CC(C)C(C)(C)CC(=O)O | [CH2]C(C)(CC(=O)O)C(C)C + [H] | 101.9
carbamoyl: CC(C)(CC(=O)O)C(N)=O | [CH2]C(C)(CC(=O)O)C(N)=O + [H] | 102.0
phenyl: CC(C)(CC(=O)O)c1ccccc1 | [CH2]C(C)(CC(=O)O)c1ccccc1 + [H] | 102.1
methoxy: COC(C)(C)CC(=O)O | [CH2]C(C)(CC(=O)O)OC + [H] | 102.2
ethyl: CCC(C)(C)CC(=O)O | [CH2]C(C)(CC)CC(=O)O + [H] | 102.2
benzyl: CC(C)(CC(=O)O)Cc1ccccc1 | [CH2]C(C)(CC(=O)O)Cc1ccccc1 + [H] | 102.3
hydroxymethyl: CC(C)(CO)CC(=O)O | [CH2]C(C)(CO)CC(=O)O + [H] | 102.4
dimethylamino: CN(C)C(C)(C)CC(=O)O | [CH2]C(C)(CC(=O)O)N(C)C + [H] | 102.4
methoxycarbonyl: COC(=O)C(C)(C)CC(=O)O | [CH2]C(C)(CC(=O)O)C(=O)OC + [H] | 102.5
amino: CC(C)(N)CC(=O)O | [CH2]C(C)(N)CC(=O)O + [H] | 102.5
methyl: CC(C)(C)CC(=O)O | [CH2]C(C)(C)CC(=O)O + [H] | 102.8
hydroxy: CC(C)(O)CC(=O)O | [CH2]C(C)(O)CC(=O)O + [H] | 103.1
ethynyl: C#CC(C)(C)CC(=O)O | C#CC([CH2])(C)CC(=O)O + [H] | 103.1
acetamido: CC(=O)NC(C)(C)CC(=O)O | [CH2]C(C)(CC(=O)O)NC(C)=O + [H] | 103.4
acetoxy: CC(=O)OC(C)(C)CC(=O)O | [CH2]C(C)(CC(=O)O)OC(C)=O + [H] | 103.4